**Reaction enthalpies from bond strengths, computed (gas phase, 298.15 K, bond dissociation enthalpies in kJ/mol, machine-learned potential, ±2 kJ/mol)**

ClCc1cc(CCl)on1 + C → Cc1cc(CCl)on1 + CCl
Broken: C-C in ClCc1cc(CCl)on1 441.1, C-H in C 438.0
Formed: C-C in Cc1cc(CCl)on1 460.2, C-H in CCl 414.8
ΔH = 879.1 - 875.0 = 4.1 kJ/mol